Conformers of C=Cc1nccs1, computed (isolated molecules, atoms numbered as in the SMILES, hydrogens last, ±0.1 kcal/mol)

| conformer | shape | energy above the lowest (kcal/mol) |
| --- | --- | --- |
| 1 | C1-C2-C3-N4 -179° | 0.00 |
| 2 | C1-C2-C3-N4 0° | 0.34 |